Calculated electron affinities of radicals (isolated molecules, 298.15 K, ±0.5 kcal/mol)

{"radical": "CC(=O)CC(O)[CH]C(N)=O", "anion": "CC(=O)CC(O)[CH-]C(N)=O", "electron_affinity_kcal_per_mol": 50.6}
{"radical": "CC(=O)[CH]C(O)CC(N)=O", "anion": "CC(=O)[CH-]C(O)CC(N)=O", "electron_affinity_kcal_per_mol": 60.0}
{"radical": "[CH2]C(=O)CC(O)CC(N)=O", "anion": "[CH2-]C(=O)CC(O)CC(N)=O", "electron_affinity_kcal_per_mol": 62.9}
{"radical": "O=C1OC(CO)C[C]1C(F)(F)F", "anion": "O=C1OC(CO)C[C-]1C(F)(F)F", "electron_affinity_kcal_per_mol": 65.6}
{"radical": "[CH2]C(=O)CC(=O)NCc1ccc(C#N)cc1", "anion": "[CH2-]C(=O)CC(=O)NCc1ccc(C#N)cc1", "electron_affinity_kcal_per_mol": 66.5}
{"radical": "[O]CC1CC(C(F)(F)F)C(=O)O1", "anion": "O=C1OC(C[O-])CC1C(F)(F)F", "electron_affinity_kcal_per_mol": 66.8}
{"radical": "CC(=O)[CH]C(=O)NCc1ccc(C#N)cc1", "anion": "CC(=O)[CH-]C(=O)NCc1ccc(C#N)cc1", "electron_affinity_kcal_per_mol": 72.9}
{"radical": "CC(=O)CC([O])CC(N)=O", "anion": "CC(=O)CC([O-])CC(N)=O", "electron_affinity_kcal_per_mol": 73.6}
{"radical": "[NH]C(=O)c1ccccc1C(F)F", "anion": "[NH-]C(=O)c1ccccc1C(F)F", "electron_affinity_kcal_per_mol": 78.1}
{"radical": "CC(=O)CC(O)CC([NH])=O", "anion": "CC(=O)CC(O)CC([NH-])=O", "electron_affinity_kcal_per_mol": 80.8}
{"radical": "CC(=O)CC(=O)[N]Cc1ccc(C#N)cc1", "anion": "CC(=O)CC(=O)[N-]Cc1ccc(C#N)cc1", "electron_affinity_kcal_per_mol": 84.6}
{"radical": "[C]#CCCOS(=O)(=O)O", "anion": "[C-]#CCCOS(=O)(=O)O", "electron_affinity_kcal_per_mol": 94.7}
{"radical": "C#CCCOS([O])(=O)=O", "anion": "C#CCCOS(=O)(=O)[O-]", "electron_affinity_kcal_per_mol": 114.0}